**Calculated bond dissociation enthalpies (isolated molecules, 298.15 K, ±2 kJ/mol)**

CCN1CC(OC(C)=O)CC1=O

bond,radicals formed,bond dissociation enthalpy (kJ/mol)
C-C,methyl radical ([CH3]) + [CH2]N1CC(OC(C)=O)CC1=O,346
C-O,CCN1C[CH]CC1=O + CC([O])=O,370
C-H,CCN1[CH]C(OC(C)=O)CC1=O + hydrogen atom ([H]),382
C-H,C[CH]N1CC(OC(C)=O)CC1=O + hydrogen atom ([H]),388
C-C,CCN1CC(O[C]=O)CC1=O + methyl radical ([CH3]),397
C-N,ethyl radical ([CH2]C) + CC(=O)OC1C[N]C(=O)C1,397
C-H,CCN1CC(OC(C)=O)[CH]C1=O + hydrogen atom ([H]),406
C-H,[CH2]C(=O)OC1CC(=O)N(CC)C1 + hydrogen atom ([H]),412
C-H,CCN1C[C](OC(C)=O)CC1=O + hydrogen atom ([H]),415
C-O,CCN1CC([O])CC1=O + acetyl radical (C[C]=O),422
C-H,[CH2]CN1CC(OC(C)=O)CC1=O + hydrogen atom ([H]),427

CS(=O)(=O)CC1CCC1

bond,radicals formed,bond dissociation enthalpy (kJ/mol)
C-S,methyl radical ([CH3]) + O=[S](=O)CC1CCC1,298
C-S,C[S](=O)=O + [CH2]C1CCC1,300
C-C,[CH2]S(C)(=O)=O + [CH]1CCC1,393
C-H,CS(=O)(=O)C[C]1CCC1 + hydrogen atom ([H]),405
C-H,CS(=O)(=O)[CH]C1CCC1 + hydrogen atom ([H]),417
C-H,CS(=O)(=O)CC1C[CH]C1 + hydrogen atom ([H]),420
C-H,CS(=O)(=O)CC1[CH]CC1 + hydrogen atom ([H]),421
C-H,[CH2]S(=O)(=O)CC1CCC1 + hydrogen atom ([H]),437

C=CCCOC(=O)COC

bond,radicals formed,bond dissociation enthalpy (kJ/mol)
C-C,allyl radical ([CH2]C=C) + [CH2]OC(=O)COC,314
C-O,[CH2]C(=O)OCCC=C + methoxy radical (C[O]),332
C-O,C=CCCOC(=O)C[O] + methyl radical ([CH3]),356
C-H,C=C[CH]COC(=O)COC + hydrogen atom ([H]),363
C-C,C=CCCO[C]=O + [CH2]OC,367
C-H,C=CCCOC(=O)[CH]OC + hydrogen atom ([H]),368
C-O,[CH2]CC=C + COCC([O])=O,380
C-H,[CH2]OCC(=O)OCCC=C + hydrogen atom ([H]),407
C-H,C=CC[CH]OC(=O)COC + hydrogen atom ([H]),413
C-O,C=CCC[O] + COC[C]=O,415
C-C,vinyl radical ([CH]=C) + [CH2]COC(=O)COC,424
C-H,C=[C]CCOC(=O)COC + hydrogen atom ([H]),453
C-H,[CH]=CCCOC(=O)COC + hydrogen atom ([H]),466

Cc1ccc(CC(O)C(O)CN)cc1

bond,radicals formed,bond dissociation enthalpy (kJ/mol)
C-C,[CH2]c1ccc(C)cc1 + NCC(O)[CH]O,312
C-C,Cc1ccc(CC(O)[CH]O)cc1 + [CH2]N,339
C-C,Cc1ccc(C[CH]O)cc1 + NC[CH]O,351
C-N,[CH2]C(O)C(O)Cc1ccc(C)cc1 + amino radical ([NH2]),368
C-H,Cc1ccc([CH]C(O)C(O)CN)cc1 + hydrogen atom ([H]),372
C-H,[CH2]c1ccc(CC(O)C(O)CN)cc1 + hydrogen atom ([H]),375
C-H,Cc1ccc(CC(O)C(O)[CH]N)cc1 + hydrogen atom ([H]),385
C-H,Cc1ccc(C[C](O)C(O)CN)cc1 + hydrogen atom ([H]),386
C-H,Cc1ccc(CC(O)[C](O)CN)cc1 + hydrogen atom ([H]),394
C-O,Cc1ccc(C[CH]C(O)CN)cc1 + hydroxyl radical ([OH]),408
C-O,Cc1ccc(CC(O)[CH]CN)cc1 + hydroxyl radical ([OH]),412
N-H,Cc1ccc(CC(O)C(O)C[NH])cc1 + hydrogen atom ([H]),419
C-C,methyl radical ([CH3]) + NCC(O)C(O)Cc1cc[c]cc1,431
C-C,Cc1cc[c]cc1 + [CH2]C(O)C(O)CN,434
O-H,Cc1ccc(CC([O])C(O)CN)cc1 + hydrogen atom ([H]),446
O-H,Cc1ccc(CC(O)C([O])CN)cc1 + hydrogen atom ([H]),448
C-H,Cc1[c]cc(CC(O)C(O)CN)cc1 + hydrogen atom ([H]),465
C-H,Cc1c[c]c(CC(O)C(O)CN)cc1 + hydrogen atom ([H]),469